Conformers of C#CC/C=C/S, calculated (isolated molecules, atoms numbered as in the SMILES, hydrogens last, machine-learned potential, ±0.4 kJ/mol)

conformer: shape | ΔE (kJ/mol)
1: C2-C3-C4-C5 0°; C4-C5-S6-H12 0° | 0.0
2: C2-C3-C4-C5 0°; C4-C5-S6-H12 178° | 0.7
3: C2-C3-C4-C5 121°; C4-C5-S6-H12 0° | 3.0
4: C2-C3-C4-C5 126°; C4-C5-S6-H12 148° | 3.6

12
C#CC/C=C/S conformer 1, 0.0 kJ/mol
C -2.231 -0.935 1.088
C -1.606 -0.098 0.489
C -0.835 0.908 -0.236
C 0.613 0.545 -0.447
C 1.174 -0.584 -0.019
S 2.842 -1.076 -0.224
H -2.792 -1.666 1.615
H -0.894 1.855 0.304
H -1.307 1.084 -1.205
H 1.202 1.278 -0.987
H 0.588 -1.318 0.519
H 3.248 0.007 -0.897

12
C#CC/C=C/S conformer 2, 0.7 kJ/mol
C -2.348 -0.691 0.655
C -1.211 -0.462 0.982
C 0.169 -0.179 1.362
C 1.056 0.231 0.217
C 0.650 0.337 -1.047
S 1.727 0.830 -2.344
H -3.352 -0.898 0.380
H 0.172 0.608 2.121
H 0.591 -1.063 1.846
H 2.086 0.447 0.476
H -0.375 0.124 -1.319
H 0.836 0.715 -3.329

12
C#CC/C=C/S conformer 3, 3.0 kJ/mol
C 2.855 -0.526 0.123
C 1.699 -0.729 -0.145
C 0.285 -0.957 -0.454
C -0.615 0.002 0.275
C -1.442 0.833 -0.358
S -2.539 1.993 0.364
H 3.875 -0.342 0.353
H 0.130 -0.863 -1.529
H 0.032 -1.985 -0.185
H -0.560 -0.001 1.357
H -1.489 0.848 -1.440
H -2.232 1.725 1.638

12
C#CC/C=C/S conformer 4, 3.6 kJ/mol
C -1.078 1.291 2.471
C -0.700 1.209 1.330
C -0.220 1.090 -0.048
C 0.639 -0.128 -0.244
C 0.392 -1.043 -1.180
S 1.500 -2.370 -1.502
H -1.415 1.365 3.474
H -1.070 1.057 -0.730
H 0.350 1.989 -0.294
H 1.495 -0.238 0.411
H -0.467 -0.957 -1.834
H 0.573 -3.266 -1.854